Conformers (calculated, isolated molecules, atoms numbered as in the SMILES, hydrogens last, ±0.1 kcal/mol):

CC(=O)[C@H]1[C@@H](Cl)CO[C@@]2(NC(=O)Nc3ccncc3)CC[C@H]12:

conformer: shape | ΔE (kcal/mol)
- 1: C1-C2-C4-C5 53°; O8-C9-N10-C11 74°; C9-N10-C11-O12 151°; N10-C11-N13-C14 179°; C11-N13-C14-C15 -1°; C2 on C4 equatorial; Cl6 on C5 axial; N10 on C9 axial; C20 on C9 equatorial; C21 on C22 equatorial; hydrogen bond N13-H···O8 2.00 Å | 0.00
- 2: C1-C2-C4-C5 -69°; O8-C9-N10-C11 74°; C9-N10-C11-O12 148°; N10-C11-N13-C14 178°; C11-N13-C14-C15 -2°; hydrogen bond N13-H···O8 1.98 Å | 5.06
- 3: C1-C2-C4-C5 -116°; O8-C9-N10-C11 69°; C9-N10-C11-O12 9°; N10-C11-N13-C14 -180°; C11-N13-C14-C15 166°; C2 on C4 equatorial; Cl6 on C5 axial; N10 on C9 axial; C20 on C9 equatorial; C21 on C22 equatorial | 5.70
- 4: C1-C2-C4-C5 -116°; O8-C9-N10-C11 69°; C9-N10-C11-O12 11°; N10-C11-N13-C14 0°; C11-N13-C14-C15 142°; C2 on C4 equatorial; Cl6 on C5 axial; N10 on C9 axial; C20 on C9 equatorial; C21 on C22 equatorial | 5.89
- 5: C1-C2-C4-C5 52°; O8-C9-N10-C11 76°; C9-N10-C11-O12 -8°; N10-C11-N13-C14 178°; C11-N13-C14-C15 -174°; C2 on C4 equatorial; Cl6 on C5 axial; N10 on C9 axial; C20 on C9 equatorial; C21 on C22 equatorial | 6.23

N#C[C@](O)(Cc1ccc(Cl)cc1)C(F)F:

- 1: C2-C3-O4-H16 -72°; C2-C3-C5-C6 66°; C3-C5-C6-C7 -88°; C2-C3-C13-F14 176° | 0.00
- 2: C2-C3-O4-H16 65°; C2-C3-C5-C6 -64°; C3-C5-C6-C7 -97°; C2-C3-C13-F14 -68° | 0.00
- 3: C2-C3-O4-H16 60°; C2-C3-C5-C6 -174°; C3-C5-C6-C7 102°; C2-C3-C13-F14 -60° | 0.13
- 4: C2-C3-O4-H16 55°; C2-C3-C5-C6 58°; C3-C5-C6-C7 -96°; C2-C3-C13-F14 -62° | 0.58

CSc1ccc2c(O)c[nH]c2c1:

- 1: C1-S2-C3-C4 -179°; C6-C7-O8-H18 0° | 0.00
- 2: C1-S2-C3-C4 -65°; C6-C7-O8-H18 0° | 0.37
- 3: C1-S2-C3-C4 -68°; C6-C7-O8-H18 179° | 0.47

C[S@](=O)[C@H]1N[C@H]1CN:

- 1: C1-S2-C4-N5 94°; N5-C6-C7-N8 156°; C6-C7-N8-H17 171°; hydrogen bond N5-H···O3 2.22 Å | 0.00
- 2: C1-S2-C4-N5 94°; N5-C6-C7-N8 -84°; C6-C7-N8-H17 -178°; hydrogen bond N5-H···O3 2.19 Å | 0.26
- 3: C1-S2-C4-N5 91°; N5-C6-C7-N8 -18°; C6-C7-N8-H17 -51°; hydrogen bond N5-H···O3 2.22 Å; hydrogen bond N8-H···O3 2.21 Å | 0.79
- 4: C1-S2-C4-N5 86°; N5-C6-C7-N8 -11°; C6-C7-N8-H17 -155°; hydrogen bond N8-H···O3 2.08 Å | 0.86
- 5: C1-S2-C4-N5 11°; N5-C6-C7-N8 158°; C6-C7-N8-H17 165°; hydrogen bond N8-H···O3 2.18 Å | 1.27

C[S@](=O)[C@H]1N[C@@H]1CN:

- 1: C1-S2-C4-N5 84°; N5-C6-C7-N8 -40°; C6-C7-N8-H17 178°; hydrogen bond N5-H···O3 2.23 Å | 0.00
- 2: C1-S2-C4-N5 83°; N5-C6-C7-N8 75°; C6-C7-N8-H17 -55°; hydrogen bond N5-H···O3 2.25 Å | 0.95
- 3: C1-S2-C4-N5 84°; N5-C6-C7-N8 79°; C6-C7-N8-H17 179°; hydrogen bond N5-H···O3 2.23 Å | 1.11
- 4: C1-S2-C4-N5 83°; N5-C6-C7-N8 -155°; C6-C7-N8-H17 -62°; hydrogen bond N5-H···O3 2.25 Å | 1.76
- 5: C1-S2-C4-N5 84°; N5-C6-C7-N8 -151°; C6-C7-N8-H17 -65°; hydrogen bond N5-H···O3 2.24 Å | 2.07

NNc1ncc(Cl)[nH]1:

- 1: H9-N1-N2-C3 -91°; N1-N2-C3-N4 153° | 0.00
- 2: H9-N1-N2-C3 -89°; N1-N2-C3-N4 6° | 0.70
- 3: H9-N1-N2-C3 -91°; N1-N2-C3-N4 -140° | 2.44